Molecules relaxed and distorted: calculated positions (Å); atoms in the order of the SMILES, hydrogens last

**C#CCCC(=O)C#N**

Relaxed:
| atom | x (Å) | y (Å) | z (Å) |
| --- | --- | --- | --- |
| C1 | -0.360 | -1.072 | 2.946 |
| C2 | -0.600 | -0.543 | 1.890 |
| C3 | -0.860 | 0.088 | 0.600 |
| C4 | 0.354 | -0.011 | -0.316 |
| C5 | 0.108 | 0.637 | -1.646 |
| O6 | -0.918 | 1.172 | -1.979 |
| C7 | 1.251 | 0.583 | -2.586 |
| N8 | 2.161 | 0.522 | -3.298 |
| H9 | -0.159 | -1.535 | 3.879 |
| H10 | -1.125 | 1.134 | 0.746 |
| H11 | -1.718 | -0.384 | 0.123 |
| H12 | 1.232 | 0.461 | 0.132 |
| H13 | 0.635 | -1.052 | -0.493 |

0.942 eV higher:
| atom | x (Å) | y (Å) | z (Å) |
| --- | --- | --- | --- |
| C1 | -0.353 | -1.100 | 2.894 |
| C2 | -0.643 | -0.560 | 1.862 |
| C3 | -0.862 | 0.115 | 0.655 |
| C4 | 0.365 | 0.019 | -0.305 |
| C5 | 0.196 | 0.723 | -1.651 |
| O6 | -0.931 | 1.184 | -2.006 |
| C7 | 1.273 | 0.592 | -2.668 |
| N8 | 2.190 | 0.536 | -3.280 |
| H9 | -0.235 | -1.568 | 3.897 |
| H10 | -1.106 | 1.097 | 0.775 |
| H11 | -1.793 | -0.396 | 0.069 |
| H12 | 1.249 | 0.456 | 0.112 |
| H13 | 0.626 | -1.065 | -0.500 |

**CP(C)C[C@@H](N=O)c1ccco1**

Relaxed:
| atom | x (Å) | y (Å) | z (Å) |
| --- | --- | --- | --- |
| C1 | -0.961 | -1.267 | -1.094 |
| P2 | -1.303 | 0.530 | -1.272 |
| C3 | -3.121 | 0.489 | -1.012 |
| C4 | -0.829 | 1.152 | 0.404 |
| C5 | 0.654 | 1.439 | 0.519 |
| N6 | 1.049 | 2.164 | 1.801 |
| O7 | 0.130 | 2.373 | 2.546 |
| C8 | 1.516 | 0.235 | 0.442 |
| C9 | 2.572 | -0.114 | -0.336 |
| C10 | 2.946 | -1.436 | 0.064 |
| C11 | 2.091 | -1.782 | 1.058 |
| O12 | 1.213 | -0.775 | 1.307 |
| H13 | -1.431 | -1.788 | -1.929 |
| H14 | -1.358 | -1.664 | -0.159 |
| H15 | 0.110 | -1.459 | -1.138 |
| H16 | -3.509 | 1.506 | -0.960 |
| H17 | -3.387 | -0.042 | -0.097 |
| H18 | -3.593 | -0.009 | -1.858 |
| H19 | -1.141 | 0.454 | 1.182 |
| H20 | -1.380 | 2.082 | 0.563 |
| H21 | 0.990 | 2.125 | -0.263 |
| H22 | 3.016 | 0.493 | -1.105 |
| H23 | 3.740 | -2.044 | -0.332 |
| H24 | 1.983 | -2.660 | 1.665 |

9.637 eV higher:
| atom | x (Å) | y (Å) | z (Å) |
| --- | --- | --- | --- |
| C1 | -0.945 | -1.115 | -1.160 |
| P2 | -1.277 | 0.659 | -1.176 |
| C3 | -3.018 | 0.478 | -1.044 |
| C4 | -0.780 | 1.062 | 0.359 |
| C5 | 0.476 | 1.339 | 0.653 |
| N6 | 1.030 | 1.977 | 1.923 |
| O7 | -0.065 | 2.219 | 2.546 |
| C8 | 1.448 | 0.150 | 0.345 |
| C9 | 2.506 | -0.319 | -0.232 |
| C10 | 3.094 | -1.361 | 0.199 |
| C11 | 2.042 | -1.856 | 1.145 |
| O12 | 1.242 | -0.556 | 1.207 |
| H13 | -1.575 | -1.732 | -1.936 |
| H14 | -1.313 | -1.717 | -0.232 |
| H15 | 0.062 | -1.505 | -1.231 |
| H16 | -3.451 | 1.508 | -0.982 |
| H17 | -3.397 | 0.151 | -0.025 |
| H18 | -3.559 | 0.114 | -1.807 |
| H19 | -1.142 | 0.376 | 1.160 |
| H20 | -1.303 | 2.191 | 0.469 |
| H21 | 0.945 | 2.085 | -0.166 |
| H22 | 3.162 | 0.570 | -0.969 |
| H23 | 3.670 | -2.015 | -0.410 |
| H24 | 2.064 | -2.602 | 1.659 |

**CC(=O)[C@@H]1[C@@H]2C=CC=C[C@@H]21**

Relaxed:
| atom | x (Å) | y (Å) | z (Å) |
| --- | --- | --- | --- |
| C1 | -0.045 | 0.568 | -2.460 |
| C2 | -0.742 | 0.777 | -1.140 |
| O3 | -1.015 | 1.878 | -0.721 |
| C4 | -1.121 | -0.479 | -0.406 |
| C5 | -1.099 | -0.591 | 1.087 |
| C6 | -0.561 | 0.484 | 1.932 |
| C7 | 0.717 | 0.889 | 1.847 |
| C8 | 1.671 | 0.192 | 1.008 |
| C9 | 1.322 | -0.906 | 0.309 |
| C10 | -0.073 | -1.364 | 0.223 |
| H11 | 0.909 | 0.069 | -2.293 |
| H12 | -0.645 | -0.082 | -3.098 |
| H13 | 0.116 | 1.524 | -2.949 |
| H14 | -1.920 | -1.019 | -0.900 |
| H15 | -1.914 | -1.163 | 1.512 |
| H16 | -1.230 | 0.936 | 2.652 |
| H17 | 1.068 | 1.701 | 2.467 |
| H18 | 2.706 | 0.506 | 1.026 |
| H19 | 2.078 | -1.497 | -0.190 |
| H20 | -0.220 | -2.427 | 0.093 |

4.530 eV higher:
| atom | x (Å) | y (Å) | z (Å) |
| --- | --- | --- | --- |
| C1 | -0.077 | 0.621 | -2.449 |
| C2 | -0.741 | 0.849 | -1.119 |
| O3 | -0.907 | 1.877 | -0.778 |
| C4 | -1.079 | -0.529 | -0.401 |
| C5 | -1.060 | -0.707 | 1.191 |
| C6 | -0.610 | 0.408 | 1.746 |
| C7 | 0.776 | 0.764 | 1.814 |
| C8 | 1.657 | 0.163 | 1.024 |
| C9 | 1.240 | -0.852 | 0.311 |
| C10 | -0.006 | -1.274 | 0.154 |
| H11 | 0.964 | 0.016 | -2.304 |
| H12 | -0.581 | -0.036 | -2.935 |
| H13 | 0.053 | 1.485 | -3.053 |
| H14 | -1.874 | -0.991 | -0.850 |
| H15 | -1.890 | -1.094 | 1.523 |
| H16 | -1.259 | 0.855 | 2.686 |
| H17 | 1.100 | 1.586 | 2.520 |
| H18 | 2.719 | 0.446 | 1.063 |
| H19 | 2.109 | -1.564 | -0.187 |
| H20 | -0.232 | -2.436 | 0.046 |

**CC(=O)OCN(C=O)Cc1ccccc1**

Relaxed:
| atom | x (Å) | y (Å) | z (Å) |
| --- | --- | --- | --- |
| C1 | 1.710 | 1.022 | -1.829 |
| C2 | 0.261 | 1.341 | -1.648 |
| O3 | -0.198 | 2.402 | -1.314 |
| O4 | -0.506 | 0.251 | -1.888 |
| C5 | -1.886 | 0.389 | -1.528 |
| N6 | -2.080 | 0.370 | -0.118 |
| C7 | -2.439 | 1.508 | 0.550 |
| O8 | -2.541 | 1.587 | 1.755 |
| C9 | -1.722 | -0.825 | 0.635 |
| C10 | -0.243 | -0.938 | 0.918 |
| C11 | 0.403 | 0.036 | 1.682 |
| C12 | 1.766 | -0.061 | 1.932 |
| C13 | 2.498 | -1.132 | 1.430 |
| C14 | 1.860 | -2.108 | 0.673 |
| C15 | 0.496 | -2.007 | 0.418 |
| H16 | 1.864 | 0.486 | -2.762 |
| H17 | 2.290 | 1.937 | -1.808 |
| H18 | 2.018 | 0.368 | -1.012 |
| H19 | -2.286 | 1.317 | -1.930 |
| H20 | -2.360 | -0.472 | -1.994 |
| H21 | -2.638 | 2.348 | -0.127 |
| H22 | -2.280 | -0.779 | 1.569 |
| H23 | -2.057 | -1.694 | 0.068 |
| H24 | -0.169 | 0.864 | 2.079 |
| H25 | 2.257 | 0.699 | 2.525 |
| H26 | 3.559 | -1.207 | 1.628 |
| H27 | 2.421 | -2.943 | 0.277 |
| H28 | 0.003 | -2.761 | -0.183 |

0.721 eV higher:
| atom | x (Å) | y (Å) | z (Å) |
| --- | --- | --- | --- |
| C1 | 1.729 | 1.004 | -1.843 |
| C2 | 0.267 | 1.326 | -1.681 |
| O3 | -0.171 | 2.350 | -1.306 |
| O4 | -0.550 | 0.261 | -1.892 |
| C5 | -1.904 | 0.407 | -1.563 |
| N6 | -2.030 | 0.378 | -0.147 |
| C7 | -2.399 | 1.519 | 0.572 |
| O8 | -2.522 | 1.569 | 1.769 |
| C9 | -1.761 | -0.797 | 0.636 |
| C10 | -0.218 | -0.936 | 0.901 |
| C11 | 0.435 | 0.006 | 1.663 |
| C12 | 1.782 | -0.037 | 1.928 |
| C13 | 2.490 | -1.060 | 1.455 |
| C14 | 1.858 | -2.115 | 0.662 |
| C15 | 0.492 | -2.024 | 0.424 |
| H16 | 1.841 | 0.505 | -2.745 |
| H17 | 2.301 | 1.933 | -1.807 |
| H18 | 2.008 | 0.365 | -0.976 |
| H19 | -2.280 | 1.313 | -1.921 |
| H20 | -2.338 | -0.474 | -1.958 |
| H21 | -2.660 | 2.372 | -0.130 |
| H22 | -2.310 | -0.735 | 1.590 |
| H23 | -2.079 | -1.698 | 0.071 |
| H24 | -0.188 | 0.858 | 2.106 |
| H25 | 2.237 | 0.736 | 2.525 |
| H26 | 3.570 | -1.197 | 1.637 |
| H27 | 2.423 | -2.940 | 0.281 |
| H28 | 0.009 | -2.721 | -0.222 |

**CC(=O)N/C=C/C=C\C=C/Cc1ccccc1**

Relaxed:
| atom | x (Å) | y (Å) | z (Å) |
| --- | --- | --- | --- |
| C1 | -3.392 | -6.270 | -0.295 |
| C2 | -3.485 | -4.874 | -0.853 |
| O3 | -4.482 | -4.452 | -1.402 |
| N4 | -2.364 | -4.100 | -0.674 |
| C5 | -2.295 | -2.776 | -1.087 |
| C6 | -1.217 | -1.994 | -0.911 |
| C7 | -1.199 | -0.618 | -1.353 |
| C8 | -0.177 | 0.257 | -1.225 |
| C9 | 1.107 | -0.037 | -0.619 |
| C10 | 2.117 | 0.834 | -0.447 |
| C11 | 2.122 | 2.286 | -0.822 |
| C12 | 2.088 | 3.179 | 0.397 |
| C13 | 1.034 | 3.082 | 1.307 |
| C14 | 0.987 | 3.900 | 2.427 |
| C15 | 2.001 | 4.826 | 2.660 |
| C16 | 3.057 | 4.927 | 1.764 |
| C17 | 3.098 | 4.106 | 0.640 |
| H18 | -2.374 | -6.569 | -0.058 |
| H19 | -3.994 | -6.321 | 0.612 |
| H20 | -3.816 | -6.961 | -1.019 |
| H21 | -1.570 | -4.503 | -0.209 |
| H22 | -3.199 | -2.430 | -1.568 |
| H23 | -0.343 | -2.402 | -0.420 |
| H24 | -2.110 | -0.266 | -1.826 |
| H25 | -0.336 | 1.258 | -1.600 |
| H26 | 1.268 | -1.048 | -0.268 |
| H27 | 3.015 | 0.479 | 0.045 |
| H28 | 3.025 | 2.508 | -1.395 |
| H29 | 1.275 | 2.520 | -1.467 |
| H30 | 0.252 | 2.352 | 1.135 |
| H31 | 0.163 | 3.816 | 3.121 |
| H32 | 1.967 | 5.462 | 3.534 |
| H33 | 3.851 | 5.640 | 1.938 |
| H34 | 3.923 | 4.190 | -0.057 |

0.299 eV higher:
| atom | x (Å) | y (Å) | z (Å) |
| --- | --- | --- | --- |
| C1 | -3.392 | -6.270 | -0.295 |
| C2 | -3.485 | -4.874 | -0.853 |
| O3 | -4.482 | -4.452 | -1.402 |
| N4 | -2.364 | -4.100 | -0.674 |
| C5 | -2.295 | -2.776 | -1.087 |
| C6 | -1.217 | -1.994 | -0.911 |
| C7 | -1.199 | -0.618 | -1.353 |
| C8 | -0.177 | 0.257 | -1.225 |
| C9 | 1.107 | -0.037 | -0.619 |
| C10 | 2.117 | 0.834 | -0.447 |
| C11 | 2.122 | 2.286 | -0.822 |
| C12 | 2.088 | 3.179 | 0.397 |
| C13 | 1.034 | 3.082 | 1.307 |
| C14 | 0.987 | 3.900 | 2.427 |
| C15 | 2.001 | 4.826 | 2.660 |
| C16 | 3.121 | 4.984 | 1.778 |
| C17 | 3.098 | 4.106 | 0.640 |
| H18 | -2.374 | -6.569 | -0.058 |
| H19 | -3.994 | -6.321 | 0.612 |
| H20 | -3.816 | -6.961 | -1.019 |
| H21 | -1.570 | -4.503 | -0.209 |
| H22 | -3.199 | -2.430 | -1.568 |
| H23 | -0.343 | -2.402 | -0.420 |
| H24 | -2.110 | -0.266 | -1.826 |
| H25 | -0.336 | 1.258 | -1.600 |
| H26 | 1.268 | -1.048 | -0.268 |
| H27 | 3.015 | 0.479 | 0.045 |
| H28 | 3.025 | 2.508 | -1.395 |
| H29 | 1.275 | 2.520 | -1.467 |
| H30 | 0.252 | 2.352 | 1.135 |
| H31 | 0.163 | 3.816 | 3.121 |
| H32 | 1.967 | 5.462 | 3.534 |
| H33 | 3.851 | 5.640 | 1.938 |
| H34 | 3.923 | 4.190 | -0.057 |

**CC(=O)O[C@H]1CC[C@@H]([C@@H]2CO2)CC1**

Relaxed:
| atom | x (Å) | y (Å) | z (Å) |
| --- | --- | --- | --- |
| C1 | 4.225 | -0.859 | 1.240 |
| C2 | 3.088 | -1.040 | 0.280 |
| O3 | 3.018 | -1.904 | -0.558 |
| O4 | 2.143 | -0.105 | 0.476 |
| C5 | 0.984 | -0.181 | -0.381 |
| C6 | 0.008 | -1.224 | 0.128 |
| C7 | -1.215 | -1.250 | -0.783 |
| C8 | -1.921 | 0.109 | -0.838 |
| C9 | -2.680 | 0.370 | 0.445 |
| C10 | -3.253 | 1.665 | 0.803 |
| O11 | -2.082 | 1.178 | 1.466 |
| C12 | -0.925 | 1.208 | -1.222 |
| C13 | 0.358 | 1.197 | -0.388 |
| H14 | 5.000 | -1.585 | 1.021 |
| H15 | 4.620 | 0.153 | 1.159 |
| H16 | 3.867 | -0.992 | 2.259 |
| H17 | 1.325 | -0.461 | -1.380 |
| H18 | 0.489 | -2.200 | 0.148 |
| H19 | -0.281 | -0.960 | 1.149 |
| H20 | -0.901 | -1.527 | -1.792 |
| H21 | -1.917 | -2.017 | -0.451 |
| H22 | -2.684 | 0.055 | -1.620 |
| H23 | -3.185 | -0.507 | 0.846 |
| H24 | -3.087 | 2.520 | 0.159 |
| H25 | -4.143 | 1.703 | 1.417 |
| H26 | -1.391 | 2.192 | -1.154 |
| H27 | -0.666 | 1.061 | -2.274 |
| H28 | 1.069 | 1.918 | -0.793 |
| H29 | 0.137 | 1.483 | 0.639 |

6.055 eV higher:
| atom | x (Å) | y (Å) | z (Å) |
| --- | --- | --- | --- |
| C1 | 4.274 | -0.860 | 1.250 |
| C2 | 3.126 | -0.965 | 0.132 |
| O3 | 2.899 | -1.880 | -0.550 |
| O4 | 2.143 | -0.131 | 0.450 |
| C5 | 1.025 | -0.177 | -0.278 |
| C6 | -0.067 | -1.175 | 0.063 |
| C7 | -1.144 | -1.333 | -0.832 |
| C8 | -2.029 | 0.023 | -0.910 |
| C9 | -2.567 | 0.436 | 0.441 |
| C10 | -3.312 | 1.620 | 0.800 |
| O11 | -2.070 | 1.163 | 1.502 |
| C12 | -0.856 | 1.111 | -1.236 |
| C13 | 0.407 | 1.258 | -0.325 |
| H14 | 4.849 | -1.541 | 1.048 |
| H15 | 4.532 | 0.147 | 1.140 |
| H16 | 3.933 | -0.912 | 2.301 |
| H17 | 1.341 | -0.544 | -1.428 |
| H18 | 0.587 | -2.253 | 0.111 |
| H19 | -0.273 | -0.975 | 1.170 |
| H20 | -0.838 | -1.517 | -1.815 |
| H21 | -1.958 | -1.981 | -0.432 |
| H22 | -2.720 | 0.051 | -1.585 |
| H23 | -3.257 | -0.541 | 0.813 |
| H24 | -3.251 | 2.397 | 0.241 |
| H25 | -4.144 | 1.683 | 1.244 |
| H26 | -1.466 | 2.219 | -1.193 |
| H27 | -0.675 | 1.136 | -2.266 |
| H28 | 1.018 | 1.974 | -0.767 |
| H29 | 0.074 | 1.469 | 0.638 |